Geometry, computed (isolated molecules, Å, at the energy minimum)

O=S(=O)(N[C@@H]1CC[C@H](OC(F)(F)F)[C@H]1/C=N/O)c1nnns1, C8H10F3N5O4S2

32
O=S(=O)(N[C@@H]1CC[C@H](OC(F)(F)F)[C@H]1/C=N/O)c1nnns1 C8H10F3N5O4S2
N -1.50 0.86 0.03
S -1.87 2.36 0.44
C -0.33 -2.42 2.01
C -0.58 2.90 1.54
H -1.75 0.16 0.72
C 0.67 -0.30 -0.23
C -0.79 -1.82 -1.48
F -0.07 -3.71 1.78
O -3.04 2.33 1.24
C -0.93 -0.38 -2.03
H 0.82 -2.49 -0.14
H -0.30 -2.47 -2.20
H -0.28 -0.25 -2.90
F -1.22 -2.33 2.98
H -1.94 -0.13 -2.32
N 1.46 3.17 2.31
O -1.74 3.18 -0.71
H 0.88 0.06 0.77
H -1.75 -2.25 -1.22
H 3.72 -1.76 -2.84
C -0.42 0.54 -0.91
F 0.81 -1.87 2.44
O -0.83 -1.80 0.93
H -0.05 1.48 -1.30
C 0.07 -1.71 -0.22
N 0.69 2.62 1.34
H 2.49 0.71 -1.04
C 1.93 -0.22 -1.04
S -0.82 3.84 2.92
O 3.51 -0.93 -2.40
N 0.83 3.84 3.21
N 2.33 -1.23 -1.71

Rotational constants (GHz): 0.302, 0.172, 0.154

O=S(=O)(N[C@@H]1CC[C@@H](OCc2ccncn2)C1)c1ccccc1, C16H19N3O3S

42
O=S(=O)(N[C@@H]1CC[C@@H](OCc2ccncn2)C1)c1ccccc1 C16H19N3O3S
H 4.77 5.57 -0.45
C 2.03 5.87 1.22
O -1.85 -4.26 1.70
C -2.31 -3.26 -1.86
H 0.64 4.26 1.65
H -2.76 -0.42 1.73
H 1.35 -4.50 -2.21
H -1.20 1.37 2.16
C -1.68 -0.04 -0.13
C -0.19 -3.89 -0.85
H 1.93 1.95 -0.70
H 0.04 0.87 -1.15
C 1.56 4.56 1.18
H 1.27 -0.02 1.25
C -1.78 -3.53 -3.12
C -0.18 0.13 -0.37
H -0.96 -2.15 2.37
H 2.79 1.59 0.80
H -2.39 -3.39 -4.00
C -0.74 0.39 2.00
H 0.40 -4.04 0.04
C 0.33 -4.15 -2.11
H -0.40 0.01 2.96
H -2.19 0.92 -0.19
C -0.46 -3.97 -3.24
C -1.51 -3.44 -0.74
C -1.76 -0.52 1.32
O 0.77 1.95 1.02
C 1.99 2.19 0.37
H 0.26 -0.82 -0.68
H -3.33 -2.93 -1.73
H -2.16 -0.72 -0.84
O -3.53 -2.72 0.69
C 0.40 0.58 0.99
N -1.27 -1.90 1.44
N 3.50 4.00 -0.08
S -2.18 -3.15 0.87
C 3.84 5.28 0.02
N 3.17 6.25 0.65
H -0.06 -4.17 -4.22
H 1.46 6.64 1.73
C 2.35 3.64 0.50

Rotational constants (GHz): 0.532, 0.095, 0.086